Bond dissociation enthalpy by substituent (calculated, gas phase, 298.15 K, from a machine-learned potential, ±0.02 eV)

| substituent | molecule | product | bond dissociation enthalpy (eV) |
| --- | --- | --- | --- |
| mercapto | Fc1ccc(S)nn1 | Fc1c[c]c(S)nn1 + [H] | 4.869 |
| acetoxy | CC(=O)Oc1ccc(F)nn1 | CC(=O)Oc1[c]cc(F)nn1 + [H] | 4.911 |
| bromo | Fc1ccc(Br)nn1 | Fc1c[c]c(Br)nn1 + [H] | 4.913 |
| acetyl | CC(=O)c1ccc(F)nn1 | CC(=O)c1[c]cc(F)nn1 + [H] | 4.963 |
| nitro | O=[N+]([O-])c1ccc(F)nn1 | O=[N+]([O-])c1[c]cc(F)nn1 + [H] | 4.972 |

| substituent | molecule | product | bond dissociation enthalpy (eV) |
| --- | --- | --- | --- |
| carbamoyl | CCNc1cccc(C(N)=O)c1 | CCNc1[c]c(C(N)=O)ccc1 + [H] | 4.842 |
| isopropyl | CCNc1cccc(C(C)C)c1 | CCNc1[c]c(C(C)C)ccc1 + [H] | 4.853 |
| vinyl | C=Cc1cccc(NCC)c1 | C=Cc1[c]c(NCC)ccc1 + [H] | 4.867 |
| hydroxymethyl | CCNc1cccc(CO)c1 | CCNc1[c]c(CO)ccc1 + [H] | 4.916 |
| trifluoromethyl | CCNc1cccc(C(F)(F)F)c1 | CCNc1[c]c(C(F)(F)F)ccc1 + [H] | 4.946 |

| substituent | molecule | product | bond dissociation enthalpy (eV) |
| --- | --- | --- | --- |
| formyl | C=CC(C=O)OC(=O)CCCO | C=C[C](C=O)OC(=O)CCCO + [H] | 3.445 |
| 2-oxopropyl | C=CC(CC(C)=O)OC(=O)CCCO | C=C[C](CC(C)=O)OC(=O)CCCO + [H] | 3.544 |
| H | C=CCOC(=O)CCCO | C=C[CH]OC(=O)CCCO + [H] | 3.631 |
| dimethylamino | C=CC(OC(=O)CCCO)N(C)C | C=C[C](OC(=O)CCCO)N(C)C + [H] | 3.672 |
| nitro | C=CC(OC(=O)CCCO)[N+](=O)[O-] | C=C[C](OC(=O)CCCO)[N+](=O)[O-] + [H] | 3.692 |